# Interaction energies (computed, isolated molecules, molecules kept rigid in the shapes that they have in contact, zero with the same shapes far apart, from a machine-learned potential, ±0.004 eV)

## CSCO[SiH2]N and furan, c1ccoc1, Si···O

distance (Å)	energy (eV)
3.13	-0.123
3.33	-0.230
3.53	-0.254
3.73	-0.241
3.93	-0.212
4.23	-0.166
4.53	-0.125
5.03	-0.077
5.53	-0.047
6.53	-0.019
7.53	-0.009
9.53	-0.002

## C=CC(=C)C=C and ethanol, CCO, C···H

distance (Å)	energy (eV)
2.04	-0.084
2.24	-0.167
2.44	-0.187
2.64	-0.177
2.84	-0.156
3.14	-0.120
3.44	-0.090
3.94	-0.055
4.44	-0.034
5.44	-0.015
6.44	-0.008
8.44	-0.003

## CP(C)CC=S and methane, C, S···C

distance (Å)	energy (eV)
3.70	-0.036
3.90	-0.065
4.10	-0.072
4.30	-0.068
4.50	-0.060
4.80	-0.046
5.10	-0.035
5.60	-0.021
6.10	-0.013
7.10	-0.005
8.10	-0.002
10.10	-0.001

## CCC(=O)SC and pyrrole, c1cc[nH]c1, O···N

distance (Å)	energy (eV)
2.52	-0.154
2.72	-0.299
2.92	-0.331
3.12	-0.313
3.32	-0.278
3.62	-0.219
3.92	-0.168
4.42	-0.106
4.92	-0.067
5.92	-0.029
6.92	-0.014
8.92	-0.005

## C[S@@](=O)CO[SiH3] and 2-pyridone, O=c1cccc[nH]1, S···O

distance (Å)	energy (eV)
2.70	-0.333
2.90	-0.572
3.10	-0.627
3.30	-0.595
3.50	-0.528
3.80	-0.417
4.10	-0.320
4.60	-0.206
5.10	-0.136
6.10	-0.066
7.10	-0.037
9.10	-0.016

## CC(C)C[P@@H]F and trimethylamine, CN(C)C, P···C

distance (Å)	energy (eV)
3.85	-0.102
4.05	-0.179
4.25	-0.197
4.45	-0.187
4.65	-0.165
4.95	-0.128
5.25	-0.096
5.75	-0.058
6.25	-0.036
7.25	-0.015
8.25	-0.008
10.25	-0.003